Bonds broken and formed, computed (isolated molecules, 298.15 K, bond dissociation enthalpies in kcal/mol, ±0.5 kcal/mol)

CC(=O)c1ncc(F)cn1 + O (water) → CC(=O)c1ncc(O)cn1 + F (hydrogen fluoride): ΔH -4.8 kcal/mol
  broken: C-F in CC(=O)c1ncc(F)cn1 125.1, O-H in O (water) 118.6
  formed: C-O in CC(=O)c1ncc(O)cn1 112.2, F-H in F (hydrogen fluoride) 136.3

O=C(O)c1ccc(CO)cn1 + N (ammonia) → NC(=O)O + OCc1cccnc1 (3-hydroxymethylpyridine): ΔH -1.5 kcal/mol
  broken: C-C in O=C(O)c1ccc(CO)cn1 102.7, N-H in N (ammonia) 107.2
  formed: C-N in NC(=O)O 104.0, C-H in OCc1cccnc1 (3-hydroxymethylpyridine) 107.4